# Computed conformers (isolated molecules, atoms numbered as in the SMILES, hydrogens last, machine-learned potential, ±0.4 kJ/mol)

## C#CCC[C@H](Cl)c1ccc(N)cc1

conformer	shape	energy above the lowest (kJ/mol)
1	C2-C3-C4-C5 60°; C3-C4-C5-Cl6 -177°; C4-C5-C7-C8 -113°; C9-C10-N11-H22 -156°	0.00
2	C2-C3-C4-C5 -61°; C3-C4-C5-Cl6 -64°; C4-C5-C7-C8 -120°; C9-C10-N11-H22 -27°	1.43
3	C2-C3-C4-C5 178°; C3-C4-C5-Cl6 -176°; C4-C5-C7-C8 -122°; C9-C10-N11-H22 -157°	4.25
4	C2-C3-C4-C5 -177°; C3-C4-C5-Cl6 -62°; C4-C5-C7-C8 59°; C9-C10-N11-H22 157°	4.53
5	C2-C3-C4-C5 -179°; C3-C4-C5-Cl6 66°; C4-C5-C7-C8 -89°; C9-C10-N11-H22 -27°	6.88

## CC(=O)[C@H]1Cc2ccc3ccc(C(C)C)nc3c2C1

conformer	shape	energy above the lowest (kJ/mol)
1	C1-C2-C4-C5 178°; C11-C12-C13-C14 134°	0.00
2	C1-C2-C4-C5 -175°; C11-C12-C13-C14 -118°	1.10
3	C1-C2-C4-C5 -178°; C11-C12-C13-C14 -62°	1.69
4	C1-C2-C4-C5 62°; C11-C12-C13-C14 121°	2.47
5	C1-C2-C4-C5 -174°; C11-C12-C13-C14 -62°	2.95

## N#Cc1cc(OC(F)(F)F)nc(S[C@H](O)Cn2nc3c(n2)CC3)c1

conformer	shape	energy above the lowest (kJ/mol)
1	C4-C5-O6-C7 -176°; C5-O6-C7-F8 -64°; N11-C12-S13-C14 12°; C12-S13-C14-O15 -171°; S13-C14-O15-H27 -82°; hydrogen bond O15-H···N18 2.02 Å	0.00
2	C4-C5-O6-C7 -176°; C5-O6-C7-F8 -62°; N11-C12-S13-C14 -22°; C12-S13-C14-O15 68°; S13-C14-O15-H27 -62°; hydrogen bond O15-H···N11 2.15 Å	1.62
3	C4-C5-O6-C7 -175°; C5-O6-C7-F8 178°; N11-C12-S13-C14 -20°; C12-S13-C14-O15 67°; S13-C14-O15-H27 -62°; hydrogen bond O15-H···N11 2.13 Å	1.71
4	C4-C5-O6-C7 178°; C5-O6-C7-F8 62°; N11-C12-S13-C14 -19°; C12-S13-C14-O15 -70°; S13-C14-O15-H27 -77°; hydrogen bond O15-H···N21 2.05 Å	4.41